Enthalpies of homolysis (computed, gas phase, 298.15 K, some bonds left out, ±0.5 kcal/mol):

NCCC=NCCl

bond	radicals formed	enthalpy of homolysis (kcal/mol)
C-N	amino radical ([NH2]) + [CH2]CC=NCCl	87.3
C-C	[CH2]N + [CH2]C=NCCl	70.3
C-C	[CH2]CN + [CH]=NCCl	93.7
C-N	[N]=CCCN + [CH2]Cl	73.3
C-Cl	[CH2]N=CCCN + chlorine atom ([Cl])	72.5
N-H	[NH]CCC=NCCl + hydrogen atom ([H])	100.7
C-H	N[CH]CC=NCCl + hydrogen atom ([H])	92.1
C-H	NC[CH]C=NCCl + hydrogen atom ([H])	89.2
C-H	NCC[C]=NCCl + hydrogen atom ([H])	97.8
C-H	NCCC=N[CH]Cl + hydrogen atom ([H])	87.0

COCNC(=O)C(N)C1CC1

bond	radicals formed	enthalpy of homolysis (kcal/mol)
C-O	methyl radical ([CH3]) + NC(C(=O)NC[O])C1CC1	84.5
C-O	methoxy radical (C[O]) + [CH2]NC(=O)C(N)C1CC1	82.3
C-N	[CH2]OC + [NH]C(=O)C(N)C1CC1	98.9
C-N	COC[NH] + NC([C]=O)C1CC1	99.7
C-C	COCN[C]=O + N[CH]C1CC1	82.4
C-N	COCNC(=O)[CH]C1CC1 + amino radical ([NH2])	80.0
C-C	COCNC(=O)[CH]N + [CH]1CC1	89.6
C-H	[CH2]OCNC(=O)C(N)C1CC1 + hydrogen atom ([H])	96.7
C-H	CO[CH]NC(=O)C(N)C1CC1 + hydrogen atom ([H])	94.5
N-H	COC[N]C(=O)C(N)C1CC1 + hydrogen atom ([H])	110.6
C-H	COCNC(=O)[C](N)C1CC1 + hydrogen atom ([H])	84.9
N-H	COCNC(=O)C([NH])C1CC1 + hydrogen atom ([H])	101.4
C-H	COCNC(=O)C(N)[C]1CC1 + hydrogen atom ([H])	107.5
C-H	COCNC(=O)C(N)C1[CH]C1 + hydrogen atom ([H])	109.7

O=C(O)CC(CF)=NO

bond	radicals formed	enthalpy of homolysis (kcal/mol)
C-O	O=[C]CC(CF)=NO + hydroxyl radical ([OH])	109.4
C-C	O=[C]O + [CH2]C(CF)=NO	78.8
C-C	[CH2]C(=O)O + ON=[C]CF	94.5
C-C	O=C(O)C[C]=NO + [CH2]F	99.2
C-F	[CH2]C(CC(=O)O)=NO + fluorine atom ([F])	98.4
N-O	[N]=C(CF)CC(=O)O + hydroxyl radical ([OH])	63.7
O-H	[O]C(=O)CC(CF)=NO + hydrogen atom ([H])	110.5
C-H	O=C(O)[CH]C(CF)=NO + hydrogen atom ([H])	88.5
C-H	O=C(O)CC([CH]F)=NO + hydrogen atom ([H])	87.7
O-H	[O]N=C(CF)CC(=O)O + hydrogen atom ([H])	85.6

CC(C)(C)c1coc(O)n1

bond	radicals formed	enthalpy of homolysis (kcal/mol)
C-C	methyl radical ([CH3]) + C[C](C)c1coc(O)n1	76.4
C-C	tert-butyl radical (C[C](C)C) + Oc1n[c]co1	109.2
C-O	CC(C)(C)c1co[c]n1 + hydroxyl radical ([OH])	121.3
C-H	[CH2]C(C)(C)c1coc(O)n1 + hydrogen atom ([H])	102.8
C-H	CC(C)(C)c1[c]oc(O)n1 + hydrogen atom ([H])	121.9
O-H	CC(C)(C)c1coc([O])n1 + hydrogen atom ([H])	76.9

CNc1cnncn1

bond	radicals formed	enthalpy of homolysis (kcal/mol)
C-N	methyl radical ([CH3]) + [NH]c1cnncn1	83.5
C-N	C[NH] + [c]1cnncn1	104.5
C-H	[CH2]Nc1cnncn1 + hydrogen atom ([H])	92.6
N-H	C[N]c1cnncn1 + hydrogen atom ([H])	98.0
C-H	CNc1[c]nncn1 + hydrogen atom ([H])	105.8
C-H	CNc1cnn[c]n1 + hydrogen atom ([H])	109.0

NC(=O)CC(=O)c1ccccc1C(N)=O

bond	radicals formed	enthalpy of homolysis (kcal/mol)
C-N	amino radical ([NH2]) + NC(=O)c1ccccc1C(=O)C[C]=O	102.7
C-C	N[C]=O + [CH2]C(=O)c1ccccc1C(N)=O	83.7
C-C	[CH2]C(N)=O + NC(=O)c1ccccc1[C]=O	82.6
C-C	NC(=O)C[C]=O + NC(=O)c1[c]cccc1	96.0
C-C	NC(=O)CC(=O)c1[c]cccc1 + N[C]=O	98.2
N-H	[NH]C(=O)CC(=O)c1ccccc1C(N)=O + hydrogen atom ([H])	114.5
C-H	NC(=O)[CH]C(=O)c1ccccc1C(N)=O + hydrogen atom ([H])	93.3
C-H	NC(=O)CC(=O)c1[c]cccc1C(N)=O + hydrogen atom ([H])	113.0
C-H	NC(=O)CC(=O)c1c[c]ccc1C(N)=O + hydrogen atom ([H])	113.3
C-H	NC(=O)CC(=O)c1cc[c]cc1C(N)=O + hydrogen atom ([H])	113.2
C-H	NC(=O)CC(=O)c1ccc[c]c1C(N)=O + hydrogen atom ([H])	112.8
N-H	[NH]C(=O)c1ccccc1C(=O)CC(N)=O + hydrogen atom ([H])	113.3

ONCc1nn[nH]n1

bond	radicals formed	enthalpy of homolysis (kcal/mol)
N-O	hydroxyl radical ([OH]) + [NH]Cc1nn[nH]n1	64.1
C-N	[NH]O + [CH2]c1nn[nH]n1	61.0
C-C	[CH2]NO + [c]1nn[nH]n1	109.1
O-H	[O]NCc1nn[nH]n1 + hydrogen atom ([H])	77.0
N-H	O[N]Cc1nn[nH]n1 + hydrogen atom ([H])	82.5
C-H	ON[CH]c1nn[nH]n1 + hydrogen atom ([H])	85.8
N-H	ONCC1=N[N]N=N1 + hydrogen atom ([H])	110.6

OB(O)N1CCCC2SCC(CCCn3cnnn3)CC21

bond	radicals formed	enthalpy of homolysis (kcal/mol)
B-O	hydroxyl radical ([OH]) + O[B]N1CCCC2SCC(CCCn3cnnn3)CC21	142.2
B-N	O[B]O + c1nnnn1CCCC1CSC2CCC[N]C2C1	116.3
C-C	OB(O)N1CCCC2SC[CH]CC21 + [CH2]CCn1cnnn1	89.6
C-C	[CH2]C1CSC2CCCN(B(O)O)C2C1 + [CH2]Cn1cnnn1	92.5
C-C	[CH2]CC1CSC2CCCN(B(O)O)C2C1 + [CH2]n1cnnn1	88.2
C-N	[CH2]CCC1CSC2CCCN(B(O)O)C2C1 + C1=NN=N[N]1	102.1
O-H	[O]B(O)N1CCCC2SCC(CCCn3cnnn3)CC21 + hydrogen atom ([H])	114.6
C-H	OB(O)N1[CH]CCC2SCC(CCCn3cnnn3)CC21 + hydrogen atom ([H])	92.6
C-H	OB(O)N1C[CH]CC2SCC(CCCn3cnnn3)CC21 + hydrogen atom ([H])	100.8
C-H	OB(O)N1CC[CH]C2SCC(CCCn3cnnn3)CC21 + hydrogen atom ([H])	99.4
C-H	OB(O)N1CCC[C]2SCC(CCCn3cnnn3)CC21 + hydrogen atom ([H])	92.6
C-H	OB(O)N1CCCC2S[CH]C(CCCn3cnnn3)CC21 + hydrogen atom ([H])	90.9
C-H	OB(O)N1CCCC2SC[C](CCCn3cnnn3)CC21 + hydrogen atom ([H])	98.0
C-H	OB(O)N1CCCC2SCC([CH]CCn3cnnn3)CC21 + hydrogen atom ([H])	99.5
C-H	OB(O)N1CCCC2SCC(C[CH]Cn3cnnn3)CC21 + hydrogen atom ([H])	99.6
C-H	OB(O)N1CCCC2SCC(CC[CH]n3cnnn3)CC21 + hydrogen atom ([H])	96.3
C-H	OB(O)N1CCCC2SCC(CCCn3[c]nnn3)CC21 + hydrogen atom ([H])	121.5
C-H	OB(O)N1CCCC2SCC(CCCn3cnnn3)[CH]C21 + hydrogen atom ([H])	98.3
C-H	OB(O)N1CCCC2SCC(CCCn3cnnn3)C[C]21 + hydrogen atom ([H])	93.0